## Conformers of CS(=O)(=O)C[C@@H](F)Cl (calculated, gas phase, atoms numbered as in the SMILES, hydrogens last, ±0.4 kJ/mol)

conformer  shape                                energy above the lowest (kJ/mol)
1          C1-S2-C5-C6 -76°; S2-C5-C6-F7 69°    0.00
2          C1-S2-C5-C6 82°; S2-C5-C6-F7 162°    4.46
3          C1-S2-C5-C6 164°; S2-C5-C6-F7 70°    11.63
4          C1-S2-C5-C6 -161°; S2-C5-C6-F7 167°  13.64
5          C1-S2-C5-C6 79°; S2-C5-C6-F7 81°     15.87